## Calculated geometry and vibrations (isolated molecules, Å, at the energy minimum)

### CC(=O)NS(=O)(=O)[C@@]12CCCC[C@@H]1[C@@H](OC(F)(F)F)[C@@H](/C=N\O)C2, C13H19F3N2O5S

Frequencies (harmonic, cm-1): 19, 33, 37, 47, 54, 60, 76, 98, 117, 127, 137, 155, 169, 177, 198, 211, 240, 243, 270, 279, 315, 337, 343, 358, 378, 382, 411, 436, 454, 472, 498, 508, 514, 536, 572, 581, 602, 606, 627, 640, 667, 681, 696, 720, 763, 803, 819, 850, 867, 878, 884, 900, 927, 940, 941, 958, 972, 990, 1003, 1036, 1058, 1061, 1069, 1087, 1097, 1109, 1127, 1166, 1173, 1177, 1190, 1197, 1214, 1229, 1247, 1261, 1275, 1283, 1304, 1320, 1322, 1323, 1345, 1354, 1358, 1369, 1381, 1383, 1390, 1399, 1402, 1405, 1407, 1438, 1451, 1481, 1490, 1492, 1492, 1501, 1510, 1520, 1702, 1807, 3018, 3026, 3030, 3051, 3052, 3052, 3078, 3081, 3085, 3091, 3097, 3099, 3104, 3127, 3146, 3178, 3185, 3599, 3842
Zero-point energy: 211.5 kcal/mol
Entropy at 298.15 K (vibrations below 60 cm^-1 counted as 60): 670.8 J/(mol K)
Rotational constants (GHz): 0.315, 0.191, 0.141

43
CC(=O)NS(=O)(=O)[C@@]12CCCC[C@@H]1[C@@H](OC(F)(F)F)[C@@H](/C=N\O)C2
H -0.56 -2.01 -0.58
C 2.09 1.32 2.33
C 1.70 -1.03 1.61
H 1.00 -1.17 2.43
N 0.81 -0.56 -2.35
H -1.07 -1.60 -4.90
H 1.07 0.30 -2.81
F -3.01 3.48 1.79
O 2.18 -2.29 -1.12
H -2.41 -0.83 1.10
H -0.77 0.56 2.23
F -3.26 1.44 2.43
H -3.46 -2.53 -1.74
H 0.19 1.21 -0.56
H -0.47 -2.14 1.15
H 0.89 2.79 1.28
O -1.62 2.01 1.03
H 3.25 -0.39 2.94
O 2.83 0.11 -1.19
C -1.61 -0.41 0.49
N -2.87 -0.77 -1.61
H 2.13 -2.01 1.41
C -2.19 -0.01 -0.84
C -0.00 -1.45 -3.08
H -2.06 1.00 -1.21
H 3.51 0.11 1.27
C 0.42 0.88 0.45
C -2.36 2.37 2.09
H 2.18 2.08 0.33
H 2.82 2.05 2.68
S 1.84 -0.91 -1.08
C 0.86 -0.60 0.39
C -0.46 -1.43 0.33
O -0.29 -2.55 -2.69
O -3.03 -2.03 -1.04
C -0.49 -0.86 -4.38
C 2.75 -0.02 2.04
C -0.92 0.76 1.17
C 1.41 1.86 1.07
H 0.36 -0.55 -5.00
F -1.62 2.60 3.18
H -1.11 0.01 -4.17
H 1.36 1.21 3.13

### N=C(N)CC1CC1, C5H10N2

Frequencies (harmonic, cm-1): 60, 113, 181, 316, 342, 449, 452, 521, 561, 656, 787, 818, 842, 845, 886, 912, 964, 1013, 1053, 1084, 1137, 1144, 1161, 1169, 1206, 1226, 1268, 1325, 1421, 1445, 1470, 1479, 1519, 1630, 1710, 3033, 3091, 3139, 3148, 3160, 3227, 3242, 3512, 3579, 3700
Zero-point energy: 94.3 kcal/mol
Entropy at 298.15 K (vibrations below 60 cm^-1 counted as 60): 354.2 J/(mol K)
Rotational constants (GHz): 6.256, 1.594, 1.352

17
N=C(N)CC1CC1
C -0.24 -0.65 1.66
H -1.08 -1.45 -0.57
N -0.75 -1.29 -1.51
H 0.35 -1.52 1.41
C -0.19 0.53 0.73
H -1.11 1.10 0.64
H 1.02 1.45 -0.79
H 0.07 1.23 2.82
C 0.64 0.46 -0.53
H -1.17 -0.86 2.17
H 0.45 1.26 -2.92
H -1.37 -1.56 -2.24
C 0.50 0.60 2.05
H 1.58 0.56 2.05
H 1.50 -0.19 -0.34
N -0.12 0.42 -2.90
C -0.10 -0.09 -1.73

### OCCc1ccc(-c2ccc(Cl)cc2)cc1, C14H13ClO

Frequencies (harmonic, cm-1): 33, 37, 63, 72, 101, 133, 192, 224, 249, 299, 329, 344, 393, 414, 419, 421, 452, 490, 530, 572, 624, 639, 651, 726, 747, 755, 807, 830, 842, 856, 857, 888, 954, 966, 974, 984, 989, 1024, 1037, 1048, 1051, 1093, 1122, 1124, 1132, 1196, 1197, 1206, 1226, 1235, 1286, 1313, 1317, 1332, 1347, 1365, 1387, 1420, 1424, 1451, 1484, 1515, 1524, 1560, 1602, 1624, 1646, 1663, 3010, 3045, 3099, 3108, 3169, 3174, 3187, 3188, 3191, 3193, 3213, 3214, 3813
Zero-point energy: 146.4 kcal/mol
Entropy at 298.15 K (vibrations below 60 cm^-1 counted as 60): 500.9 J/(mol K)
Rotational constants (GHz): 1.893, 0.160, 0.153

29
OCCc1ccc(-c2ccc(Cl)cc2)cc1
H 1.81 0.84 2.26
C -0.16 -0.79 4.36
C -0.41 -1.13 -0.19
C 0.83 -1.43 3.40
C -0.09 0.59 -1.97
C 1.19 0.28 1.58
H 1.51 2.18 -4.52
H 1.84 -1.20 3.73
C 0.16 0.07 -0.60
C -1.57 0.95 -3.85
H -1.01 -1.71 -0.88
C 0.72 1.71 -3.97
Cl -0.82 2.17 -6.14
H -1.67 -0.79 3.15
C 0.63 -0.93 1.99
H -2.55 0.86 -4.31
H 1.39 1.72 0.01
C 0.94 1.22 -2.68
H 0.00 -1.18 5.37
H -0.01 0.29 4.39
H 1.92 1.31 -2.25
H -2.15 0.01 -2.02
C -0.54 1.57 -4.54
C -1.34 0.47 -2.57
C -0.18 -1.63 1.09
C 0.96 0.77 0.30
H 0.70 -2.51 3.43
H -0.61 -2.57 1.39
O -1.50 -1.10 4.04

### O=C(CBr)[C@@H](O)S, C3H5BrO2S

Frequencies (harmonic, cm-1): 38, 75, 132, 184, 266, 290, 357, 421, 466, 543, 627, 660, 758, 844, 922, 952, 1080, 1134, 1204, 1227, 1295, 1320, 1448, 1471, 1765, 2692, 3100, 3121, 3203, 3716
Zero-point energy: 50.5 kcal/mol
Entropy at 298.15 K (vibrations below 60 cm^-1 counted as 60): 390.7 J/(mol K)
Rotational constants (GHz): 2.534, 0.701, 0.657

12
O=C(CBr)[C@@H](O)S
C -0.54 -0.11 0.89
O -0.90 0.69 -1.30
H -1.22 -2.11 -0.17
Br 2.21 1.81 0.11
C -0.08 0.33 -0.49
H 1.87 -0.60 -0.42
H 0.16 0.21 1.66
C 1.39 0.30 -0.80
O -1.80 0.39 1.17
H -2.21 0.59 0.32
S -0.43 -1.94 0.90
H 1.55 0.43 -1.86

### C=CNC[C@@H]1Cc2ccncc2[C@@H]1C, C12H16N2

Frequencies (harmonic, cm-1): 40, 59, 95, 124, 138, 214, 224, 252, 275, 284, 317, 328, 410, 445, 490, 531, 548, 577, 591, 631, 683, 700, 754, 787, 806, 818, 839, 861, 934, 947, 978, 986, 990, 998, 1025, 1046, 1048, 1072, 1092, 1125, 1156, 1178, 1193, 1200, 1220, 1246, 1254, 1260, 1268, 1315, 1337, 1342, 1345, 1362, 1367, 1408, 1416, 1450, 1464, 1486, 1500, 1508, 1514, 1519, 1530, 1617, 1648, 1691, 2970, 3007, 3025, 3032, 3057, 3062, 3095, 3108, 3122, 3158, 3171, 3171, 3182, 3194, 3266, 3600
Zero-point energy: 163.1 kcal/mol
Entropy at 298.15 K (vibrations below 60 cm^-1 counted as 60): 466.1 J/(mol K)
Rotational constants (GHz): 2.133, 0.332, 0.306

30
C=CNC[C@@H]1Cc2ccncc2[C@@H]1C
C -0.39 0.43 -0.51
C 0.81 0.88 -1.32
C -1.24 -0.90 1.26
H 1.71 0.84 -0.70
H -1.27 0.46 -1.15
N 1.00 0.03 -2.47
C -1.84 -1.90 2.01
H 2.02 -0.28 -4.25
H 0.69 1.93 -1.61
N -2.62 -1.64 3.06
H -2.41 1.73 3.06
C -2.22 0.72 2.73
C 1.11 -1.40 0.54
H 0.25 1.68 1.17
H -1.72 -2.94 1.75
C -0.68 1.34 0.70
H 1.08 -2.36 1.04
H 1.79 -1.46 -0.30
C -0.30 -1.00 0.08
C -2.79 -0.36 3.40
H -1.24 2.23 0.42
H 3.15 1.73 -2.21
C 3.07 1.14 -3.11
H -0.64 -1.74 -0.64
H 3.86 1.21 -3.84
H 1.50 -0.67 1.26
H 0.15 -0.24 -2.93
C -1.43 0.43 1.63
C 2.05 0.30 -3.33
H -3.43 -0.18 4.26